Proton affinities (calculated, gas phase, 298.15 K, ±1.8 kJ/mol)

N#CCCPCCl

ion formed,atom,proton affinity (kJ/mol)
N#CCC[PH2+]CCl,P,853.7
[NH+]#CCCPCCl,N,796.6

N#CCP

ion formed,atom,proton affinity (kJ/mol)
[NH+]#CCP,N,793.7
N#CC[PH3+],P,780.9

N#CCPCB(O)O

ion formed,atom,proton affinity (kJ/mol)
N#CC[PH2+]CB(O)O,P,872.4
[NH+]#CCPCB(O)O,N,817.2
N#CCPCB(O)[OH2+],O,807.2

N#CCPCCF

ion formed,atom,proton affinity (kJ/mol)
N#CC[PH2+]CCF,P,839.1
[NH+]#CCPCCF,N,812.4